# Calculated enthalpies of isomers of C9H13F3OS2 (gas phase, 298.15 K, ±0.2 kcal/mol)

isomer,relative enthalpy (kcal/mol)
C=C[C@@H]1CSC[C@H](OC(F)(F)F)[C@@H]1SC,0.0
C=C[C@@H]1CSC[C@H](OC(F)(F)F)[C@H]1SC,0.4
C=C[C@@H]1CSC[C@@H](OC(F)(F)F)[C@H]1SC,0.8
C=C[C@@H]1CSC[C@@H](OC(F)(F)F)[C@@H]1SC,1.0